**Bond lengths and angles, calculated (gas phase, atoms numbered as in the SMILES, hydrogens last)**

C[S@@](=O)[C@@H](C=O)/C=C/C=O:

| bond | length (Å) |
| --- | --- |
| C1-S2 | 1.796 |
| S2=O3 | 1.477 |
| S2-C4 | 1.868 |
| C4-C5 | 1.509 |
| C5=O6 | 1.208 |
| C4-C7 | 1.484 |
| C7=C8 | 1.339 |
| C8-C9 | 1.469 |
| C9=O10 | 1.210 |

| angle | value (degrees) |
| --- | --- |
| C1-S2-O3 | 106.7 |
| C1-S2-C4 | 97.9 |
| O3-S2-C4 | 106.6 |
| S2-C4-C5 | 107.4 |
| S2-C4-C7 | 109.6 |
| C5-C4-C7 | 114.5 |
| C4-C5-O6 | 122.5 |
| C4-C7-C8 | 123.9 |
| C7-C8-C9 | 120.1 |
| C8-C9-O10 | 123.8 |

C[S@@](=O)[C@@H](C=O)/C=C\C=O:

| bond | length (Å) |
| --- | --- |
| C1-S2 | 1.799 |
| S2=O3 | 1.478 |
| S2-C4 | 1.867 |
| C4-C5 | 1.507 |
| C5=O6 | 1.209 |
| C4-C7 | 1.483 |
| C7=C8 | 1.344 |
| C8-C9 | 1.475 |
| C9=O10 | 1.213 |

| angle | value (degrees) |
| --- | --- |
| C1-S2-O3 | 106.4 |
| C1-S2-C4 | 97.6 |
| O3-S2-C4 | 106.3 |
| S2-C4-C5 | 107.4 |
| S2-C4-C7 | 109.7 |
| C5-C4-C7 | 114.0 |
| C4-C5-O6 | 123.2 |
| C4-C7-C8 | 125.9 |
| C7-C8-C9 | 125.1 |
| C8-C9-O10 | 124.9 |

C[S@@](=O)[C@H](C=O)/C=C\C=O:

| bond | length (Å) |
| --- | --- |
| C1-S2 | 1.793 |
| S2=O3 | 1.476 |
| S2-C4 | 1.882 |
| C4-C5 | 1.508 |
| C5=O6 | 1.207 |
| C4-C7 | 1.482 |
| C7=C8 | 1.342 |
| C8-C9 | 1.474 |
| C9=O10 | 1.212 |

| angle | value (degrees) |
| --- | --- |
| C1-S2-O3 | 106.6 |
| C1-S2-C4 | 97.8 |
| O3-S2-C4 | 105.6 |
| S2-C4-C5 | 106.1 |
| S2-C4-C7 | 111.6 |
| C5-C4-C7 | 114.4 |
| C4-C5-O6 | 123.3 |
| C4-C7-C8 | 125.7 |
| C7-C8-C9 | 125.7 |
| C8-C9-O10 | 121.7 |

C[S@@](=O)[C@@H](C=O)/C=C\CC(=O)O:

| bond | length (Å) |
| --- | --- |
| C1-S2 | 1.789 |
| S2=O3 | 1.495 |
| S2-C4 | 1.833 |
| C4-C5 | 1.510 |
| C5=O6 | 1.206 |
| C4-C7 | 1.501 |
| C7=C8 | 1.337 |
| C8-C9 | 1.497 |
| C9-C10 | 1.527 |
| C10=O11 | 1.202 |
| C10-O12 | 1.331 |

| angle | value (degrees) |
| --- | --- |
| C1-S2-O3 | 104.1 |
| C1-S2-C4 | 98.5 |
| O3-S2-C4 | 103.5 |
| S2-C4-C5 | 113.0 |
| S2-C4-C7 | 108.6 |
| C5-C4-C7 | 109.3 |
| C4-C5-O6 | 124.4 |
| C4-C7-C8 | 125.8 |
| C7-C8-C9 | 127.6 |
| C8-C9-C10 | 109.4 |
| C9-C10-O11 | 122.2 |
| C9-C10-O12 | 115.9 |
| O11-C10-O12 | 121.9 |

C[S@@](=O)[C@H](C=O)/C=C/CC(=O)O:

| bond | length (Å) |
| --- | --- |
| C1-S2 | 1.791 |
| S2=O3 | 1.478 |
| S2-C4 | 1.878 |
| C4-C5 | 1.504 |
| C5=O6 | 1.208 |
| C4-C7 | 1.483 |
| C7=C8 | 1.334 |
| C8-C9 | 1.497 |
| C9-C10 | 1.513 |
| C10=O11 | 1.202 |
| C10-O12 | 1.347 |

| angle | value (degrees) |
| --- | --- |
| C1-S2-O3 | 106.9 |
| C1-S2-C4 | 97.6 |
| O3-S2-C4 | 105.5 |
| S2-C4-C5 | 106.3 |
| S2-C4-C7 | 112.0 |
| C5-C4-C7 | 115.1 |
| C4-C5-O6 | 123.6 |
| C4-C7-C8 | 122.9 |
| C7-C8-C9 | 122.6 |
| C8-C9-C10 | 112.1 |
| C9-C10-O11 | 125.6 |
| C9-C10-O12 | 111.7 |
| O11-C10-O12 | 122.7 |

C[S@@](=O)[C@@H](C=O)/C=C\N:

| bond | length (Å) |
| --- | --- |
| C1-S2 | 1.794 |
| S2=O3 | 1.493 |
| S2-C4 | 1.830 |
| C4-C5 | 1.508 |
| C5=O6 | 1.207 |
| C4-C7 | 1.499 |
| C7=C8 | 1.346 |
| C8-N9 | 1.375 |

| angle | value (degrees) |
| --- | --- |
| C1-S2-O3 | 104.9 |
| C1-S2-C4 | 98.3 |
| O3-S2-C4 | 103.7 |
| S2-C4-C5 | 113.2 |
| S2-C4-C7 | 111.2 |
| C5-C4-C7 | 109.0 |
| C4-C5-O6 | 125.1 |
| C4-C7-C8 | 123.5 |
| C7-C8-N9 | 125.5 |